Conformers (computed, isolated molecules, atoms numbered as in the SMILES, hydrogens last, ±0.004 eV)

O=C(Nc1cnccn1)N[C@H]1CCNC1:

| conformer | shape | relative energy (eV) |
| --- | --- | --- |
| 1 | O1-C2-N3-C4 -179°; C2-N3-C4-C5 180°; O1-C2-N10-C11 -2°; C2-N10-C11-C12 -64°; hydrogen bond N10-H···N9 1.94 Å; hydrogen bond N14-H···O1 2.29 Å | 0.000 |
| 2 | O1-C2-N3-C4 179°; C2-N3-C4-C5 -178°; O1-C2-N10-C11 2°; C2-N10-C11-C12 174°; hydrogen bond N10-H···N9 1.94 Å | 0.017 |
| 3 | O1-C2-N3-C4 -180°; C2-N3-C4-C5 178°; O1-C2-N10-C11 -1°; C2-N10-C11-C12 163°; hydrogen bond N10-H···N9 1.95 Å | 0.050 |
| 4 | O1-C2-N3-C4 -179°; C2-N3-C4-C5 179°; O1-C2-N10-C11 0°; C2-N10-C11-C12 -54°; hydrogen bond N10-H···N9 1.94 Å | 0.053 |
| 5 | O1-C2-N3-C4 -177°; C2-N3-C4-C5 179°; O1-C2-N10-C11 4°; C2-N10-C11-C12 86°; hydrogen bond N10-H···N9 1.95 Å | 0.076 |

O=C(Nc1cnccn1)Nc1cc2nnccc2nn1:

| conformer | shape | relative energy (eV) |
| --- | --- | --- |
| 1 | O1-C2-N3-C4 180°; C2-N3-C4-C5 180°; O1-C2-N10-C11 0°; C2-N10-C11-C12 0°; hydrogen bond N10-H···N9 1.90 Å | 0.000 |
| 2 | O1-C2-N3-C4 0°; C2-N3-C4-C5 -1°; O1-C2-N10-C11 -180°; C2-N10-C11-C12 -180°; hydrogen bond N3-H···N20 1.92 Å | 0.121 |
| 3 | O1-C2-N3-C4 -1°; C2-N3-C4-C5 1°; O1-C2-N10-C11 -1°; C2-N10-C11-C12 1° | 0.131 |
| 4 | O1-C2-N3-C4 176°; C2-N3-C4-C5 -36°; O1-C2-N10-C11 -2°; C2-N10-C11-C12 -10° | 0.273 |
| 5 | O1-C2-N3-C4 0°; C2-N3-C4-C5 -15°; O1-C2-N10-C11 167°; C2-N10-C11-C12 -22° | 0.295 |

O=C(Nc1cnccn1)Nc1cccc2nccnc12:

| conformer | shape | relative energy (eV) |
| --- | --- | --- |
| 1 | O1-C2-N3-C4 180°; C2-N3-C4-C5 180°; O1-C2-N10-C11 0°; C2-N10-C11-C12 0°; hydrogen bond N10-H···N9 1.92 Å | 0.000 |
| 2 | O1-C2-N3-C4 0°; C2-N3-C4-C5 0°; O1-C2-N10-C11 0°; C2-N10-C11-C12 0°; hydrogen bond N10-H···N19 2.12 Å | 0.070 |
| 3 | O1-C2-N3-C4 170°; C2-N3-C4-C5 -28°; O1-C2-N10-C11 -4°; C2-N10-C11-C12 -3°; hydrogen bond N10-H···N19 2.13 Å | 0.199 |
| 4 | O1-C2-N3-C4 -2°; C2-N3-C4-C5 -9°; O1-C2-N10-C11 177°; C2-N10-C11-C12 -36° | 0.211 |

O=C(Nc1cnccn1)Nc1ccccc1OC(F)(F)F:

| conformer | shape | relative energy (eV) |
| --- | --- | --- |
| 1 | O1-C2-N3-C4 178°; C2-N3-C4-C5 -179°; O1-C2-N10-C11 -2°; C2-N10-C11-C12 2°; C15-C16-O17-C18 -79°; hydrogen bond N10-H···N9 1.86 Å | 0.000 |
| 2 | O1-C2-N3-C4 -180°; C2-N3-C4-C5 180°; O1-C2-N10-C11 0°; C2-N10-C11-C12 1°; C15-C16-O17-C18 3°; hydrogen bond N10-H···N9 1.86 Å | 0.055 |
| 3 | O1-C2-N3-C4 1°; C2-N3-C4-C5 -4°; O1-C2-N10-C11 0°; C2-N10-C11-C12 4°; C15-C16-O17-C18 -80° | 0.185 |

O=C(Nc1cnccn1)c1c(F)cc([N+](=O)[O-])cc1CCO:

| conformer | shape | relative energy (eV) |
| --- | --- | --- |
| 1 | O1-C2-N3-C4 0°; C2-N3-C4-C5 3°; O1-C2-C10-C11 -63°; C13-C14-N15-O16 0°; C18-C19-C20-C21 -74°; hydrogen bond N3-H···O22 1.94 Å | 0.000 |
| 2 | O1-C2-N3-C4 -4°; C2-N3-C4-C5 6°; O1-C2-C10-C11 132°; C13-C14-N15-O16 179°; C18-C19-C20-C21 -84° | 0.058 |
| 3 | O1-C2-N3-C4 -4°; C2-N3-C4-C5 5°; O1-C2-C10-C11 131°; C13-C14-N15-O16 -178°; C18-C19-C20-C21 106° | 0.081 |
| 4 | O1-C2-N3-C4 4°; C2-N3-C4-C5 -4°; O1-C2-C10-C11 -134°; C13-C14-N15-O16 1°; C18-C19-C20-C21 86° | 0.096 |
| 5 | O1-C2-N3-C4 2°; C2-N3-C4-C5 -1°; O1-C2-C10-C11 -131°; C13-C14-N15-O16 -1°; C18-C19-C20-C21 -108° | 0.104 |

O=C(Nc1cnccn1)c1ccc2ccncc2c1:

| conformer | shape | relative energy (eV) |
| --- | --- | --- |
| 1 | O1-C2-N3-C4 0°; C2-N3-C4-C5 -10°; O1-C2-C10-C11 -24° | 0.000 |
| 2 | O1-C2-N3-C4 0°; C2-N3-C4-C5 -10°; O1-C2-C10-C11 156° | 0.016 |
| 3 | O1-C2-N3-C4 158°; C2-N3-C4-C5 -23°; O1-C2-C10-C11 -37° | 0.219 |
| 4 | O1-C2-N3-C4 -158°; C2-N3-C4-C5 21°; O1-C2-C10-C11 -138° | 0.227 |